**Calculated geometry (isolated molecules, Å, at the energy minimum)**

N#C[C@@H](CB(O)O)C(N)=O, C4H7BN2O3:

17
N#C[C@@H](CB(O)O)C(N)=O C4H7BN2O3
N -1.390 0.812 -1.976
H 1.341 -1.293 -0.999
H -2.265 0.907 -1.494
C 0.905 0.368 0.967
O 0.820 0.377 -1.851
C -0.279 0.975 0.198
H -0.229 2.066 0.268
H 1.809 0.808 0.544
H 0.835 0.692 2.004
O 0.929 -1.905 2.074
C -1.574 0.588 0.765
C -0.231 0.669 -1.307
N -2.619 0.291 1.161
O 1.264 -1.892 -0.246
B 1.034 -1.215 0.908
H -1.392 0.599 -2.957
H 1.042 -2.848 1.937

Rotational constants (GHz): 1.696, 1.126, 0.807

N#C[C@@H](CB(O)O)C1CC1, C6H10BNO2:

20
N#C[C@@H](CB(O)O)C1CC1 C6H10BNO2
H 0.410 2.633 -2.026
H -1.889 -0.257 -0.002
H -0.669 -2.161 1.999
H 1.161 -0.379 -0.003
C 1.484 2.292 -0.104
H -0.892 -0.632 -1.387
N 0.080 -0.161 2.921
H -0.702 2.048 0.136
O -1.336 -3.137 -0.950
H 1.438 3.334 0.170
H 1.351 1.077 -1.960
O -0.861 -2.800 1.307
C -0.952 -0.737 -0.304
C 0.869 1.873 -1.412
C 0.168 -0.031 1.774
C 0.210 0.063 0.308
H -1.410 -4.040 -0.632
H 2.376 1.776 0.219
B -1.040 -2.277 0.063
C 0.204 1.513 -0.118

Rotational constants (GHz): 2.085, 0.814, 0.613

N#C[C@@H](CB(O)O)C1CCC1, C7H12BNO2:

23
N#C[C@@H](CB(O)O)C1CCC1 C7H12BNO2
C -1.539 -0.865 0.616
H 2.418 -2.406 -2.151
C -1.720 -0.597 2.127
H -0.157 0.937 2.741
C 0.996 1.928 -0.242
H -1.396 -1.890 0.283
O 2.802 -0.262 -1.225
B 1.614 -0.702 -1.725
C -0.864 0.678 1.958
N 1.895 2.623 -0.018
C -0.070 0.967 -0.548
H -2.733 -0.483 2.503
H -1.489 1.545 1.738
O 1.562 -1.974 -2.206
H 2.804 0.645 -0.907
H -0.550 -0.500 -2.033
C 0.287 0.162 -1.809
H 0.596 -0.511 0.868
C -0.308 0.065 0.656
H -1.200 -1.344 2.723
H 0.375 0.847 -2.657
H -0.979 1.546 -0.727
H -2.344 -0.409 0.037

Rotational constants (GHz): 1.444, 0.805, 0.600

N#C[C@@H](CB(O)O)c1ccc(Cl)cc1, C9H9BClNO2:

23
N#C[C@@H](CB(O)O)c1ccc(Cl)cc1 C9H9BClNO2
C -0.685 0.475 -0.181
B 2.075 -0.409 1.086
H 1.045 -0.894 2.698
N -0.800 0.423 3.304
C -0.754 1.071 -1.439
H -0.254 2.291 0.840
H 1.874 1.448 -0.072
C -1.796 -0.890 -2.332
H -0.374 2.075 -1.579
C -1.308 0.397 -2.519
C -1.181 -0.815 -0.016
Cl -2.493 -1.736 -3.669
H -1.366 0.860 -3.492
H 3.319 -1.730 0.424
H 1.972 1.711 1.660
H -2.127 -2.502 -0.962
H -1.144 -1.292 0.954
C 1.531 1.070 0.891
O 3.016 -0.845 0.208
C -1.738 -1.503 -1.089
C -0.006 1.233 0.941
O 1.692 -1.251 2.086
C -0.496 0.810 2.257

Rotational constants (GHz): 1.061, 0.327, 0.303